# Computed electron affinities of radicals (gas phase, 298.15 K, ±0.5 kcal/mol)

| radical | anion | electron affinity (kcal/mol) |
| --- | --- | --- |
| [CH2]S(=O)(=O)N1CCN(OC)CC1 | [CH2-]S(=O)(=O)N1CCN(OC)CC1 | 53.9 |